**Geometry (computed, gas phase, Å, at the energy minimum)**

CC(C)N(C#N)C(=O)O, C5H8N2O2:

Rotational constants (GHz): 2.088, 1.489, 1.052

17
CC(C)N(C#N)C(=O)O
C 1.04 1.42 -0.72
C -0.04 0.36 -0.65
C -1.43 0.94 -0.46
N 0.26 -0.59 0.45
C 0.53 -0.09 1.67
N 0.76 0.42 2.69
C 0.07 -1.94 0.27
O -0.26 -2.44 -0.78
O 0.32 -2.62 1.39
H 2.02 0.97 -0.86
H 1.05 2.02 0.19
H 0.84 2.08 -1.56
H -0.02 -0.27 -1.54
H -2.18 0.16 -0.43
H -1.66 1.61 -1.29
H -1.48 1.51 0.46
H 0.18 -3.55 1.18

CC(C)N(C(=O)O)C(C)(C)C, C8H17NO2:

Rotational constants (GHz): 1.358, 1.004, 0.773

28
CC(C)N(C(=O)O)C(C)(C)C
C -0.02 -1.52 -2.02
C -0.22 -1.29 -0.53
C 0.15 -2.51 0.31
N 0.41 -0.04 -0.04
C 1.75 0.13 -0.07
O 2.37 1.10 0.30
O 2.42 -0.95 -0.56
C -0.41 1.10 0.49
C -0.19 2.34 -0.37
C -0.02 1.37 1.95
C -1.90 0.79 0.47
H -0.64 -2.35 -2.35
H 1.02 -1.75 -2.26
H -0.31 -0.63 -2.58
H -1.28 -1.14 -0.39
H -0.03 -2.31 1.37
H 1.19 -2.79 0.18
H -0.48 -3.35 0.01
H 3.34 -0.69 -0.51
H -0.80 3.16 0.01
H 0.85 2.65 -0.37
H -0.50 2.14 -1.40
H 1.02 1.65 2.04
H -0.22 0.49 2.56
H -0.63 2.19 2.34
H -2.16 -0.07 1.10
H -2.42 1.66 0.87
H -2.28 0.61 -0.54

CC(C)N(C(=O)O)C(F)(F)F, C5H8F3NO2:

Rotational constants (GHz): 1.273, 1.167, 0.799

19
CC(C)N(C(=O)O)C(F)(F)F
C -0.89 -0.71 -1.59
C -0.44 -0.75 -0.14
C -1.60 -0.76 0.85
N 0.57 0.29 0.18
C 1.83 -0.14 0.53
O 2.16 -1.30 0.61
O 2.66 0.88 0.78
C 0.28 1.67 0.11
F 0.46 2.29 1.28
F 1.02 2.31 -0.79
F -0.99 1.85 -0.24
H -1.49 0.17 -1.81
H -0.02 -0.71 -2.26
H -1.48 -1.59 -1.81
H 0.12 -1.67 0.01
H -2.21 -1.64 0.67
H -2.24 0.12 0.74
H -1.23 -0.79 1.87
H 3.50 0.48 1.01

CC(C)N(C(=O)O)S(C)(=O)=O, C5H11NO4S:

Rotational constants (GHz): 1.299, 0.926, 0.710

22
CC(C)N(C(=O)O)S(C)(=O)=O
C 0.88 0.35 2.16
C 0.21 0.64 0.83
C -1.15 1.32 0.97
N 0.14 -0.60 -0.01
C -0.70 -1.66 0.43
O -1.32 -1.55 1.45
O -0.76 -2.74 -0.33
S 0.95 -0.53 -1.45
C -0.07 0.47 -2.48
O 2.18 0.16 -1.24
O 0.98 -1.85 -2.00
H 0.28 -0.32 2.77
H 1.01 1.29 2.70
H 1.86 -0.09 2.00
H 0.86 1.30 0.27
H -1.82 0.73 1.59
H -1.62 1.48 0.00
H -1.00 2.29 1.44
H -0.13 -2.69 -1.07
H 0.44 0.56 -3.43
H -1.03 -0.02 -2.60
H -0.18 1.45 -2.02